Geometry (computed, isolated molecules, Å, at the energy minimum)

NN[C@H](O)C[C@]1(Cl)CC[C@](C(=O)O)([N+](=O)[O-])NC1, C8H15ClN4O5:

33
NN[C@H](O)C[C@]1(Cl)CC[C@](C(=O)O)([N+](=O)[O-])NC1 C8H15ClN4O5
H -1.627 5.242 -0.236
N 0.099 1.507 -1.086
C -1.052 3.566 -0.805
H 0.384 -4.216 -0.711
H -0.264 -2.129 0.703
O -1.537 4.362 0.153
H -0.305 -2.976 -1.549
C -0.507 0.455 1.465
H 0.143 2.510 1.434
H 0.059 1.754 -2.064
C 1.812 -2.467 0.307
N -2.359 1.509 -0.725
H 1.192 -0.217 -1.447
H -0.281 0.333 2.524
C -0.730 1.925 1.146
O -3.274 1.680 0.062
N 0.532 -3.532 -1.445
C 0.345 0.096 -0.847
N 1.610 -2.667 -1.100
Cl 2.168 0.605 1.107
C 0.605 -0.177 0.629
C -0.916 2.115 -0.347
H -1.424 -0.107 1.262
H -0.515 -0.523 -1.140
H 2.760 -1.937 0.409
H 2.037 -3.627 1.879
H 0.804 -1.747 2.041
O -0.772 3.929 -1.913
H -1.594 2.310 1.678
O -2.433 0.918 -1.786
H 2.445 -3.076 -1.494
C 0.692 -1.665 0.957
O 1.904 -3.750 0.937

Rotational constants (GHz): 0.705, 0.227, 0.206

NN[C@H](O)C[C@]1(Cl)CC[C@@](C(=O)O)([N+](=O)[O-])NC1, C8H15ClN4O5:

33
NN[C@H](O)C[C@]1(Cl)CC[C@@](C(=O)O)([N+](=O)[O-])NC1 C8H15ClN4O5
H 1.130 0.604 -2.078
O 2.110 3.055 1.951
C 1.392 2.028 -0.470
N -1.489 -1.862 0.690
H -2.813 -0.883 -0.534
H -2.485 -2.454 2.305
C 1.477 1.104 0.734
H 0.937 2.955 -0.131
H 0.349 2.148 -2.335
H -0.872 -0.867 -2.393
N 2.202 1.845 1.894
C -0.939 1.167 0.421
C -0.766 0.791 -1.052
O -2.198 -2.612 -1.463
H -3.008 -3.003 -1.125
H -1.827 0.701 0.835
H -0.628 -2.397 0.614
C -0.796 -0.715 -1.318
H -1.065 2.245 0.501
N 0.196 0.732 1.216
H 0.159 -1.140 -1.001
H 0.139 -0.253 1.436
N -2.512 -2.643 1.314
H -2.335 -3.632 1.184
C -1.912 -1.489 -0.642
O 3.573 0.222 0.036
Cl -2.167 1.535 -1.923
H 4.085 -0.591 -0.061
C 2.360 -0.124 0.478
H 2.392 2.268 -0.823
O 2.763 1.130 2.709
O 1.989 -1.258 0.616
C 0.557 1.391 -1.584

Rotational constants (GHz): 0.551, 0.277, 0.231

NN[C@H](O)C[C@@]1(Cl)CC[C@](C(=O)O)([N+](=O)[O-])NC1, C8H15ClN4O5:

33
NN[C@H](O)C[C@@]1(Cl)CC[C@](C(=O)O)([N+](=O)[O-])NC1 C8H15ClN4O5
N 0.823 -3.799 2.668
H -0.623 -1.324 -1.200
C 0.919 -0.016 -0.463
H -2.156 0.610 -1.977
H 0.913 -1.274 2.165
H 2.580 -1.040 0.439
C -1.004 2.077 -0.958
H 1.605 -3.723 0.803
C -0.278 -0.311 -1.391
C 1.572 -1.277 0.104
H 0.666 2.867 -0.154
N -0.391 2.630 -2.255
H -0.240 0.470 1.254
C 0.506 0.964 0.630
O -0.675 2.091 -3.304
C -2.244 2.980 -0.720
H -0.921 -2.481 1.746
C 0.853 -1.913 1.282
N 1.539 -3.132 1.624
H 1.502 -4.191 3.305
N -0.059 2.215 0.127
O -0.517 -2.112 0.955
O 0.317 3.617 -2.124
H 0.275 -4.564 2.295
O -2.276 3.510 0.497
H 1.661 -2.006 -0.705
O -3.092 3.129 -1.550
H 1.359 1.216 1.258
H -1.985 0.352 -0.247
Cl 2.204 0.821 -1.439
C -1.448 0.641 -1.154
H 0.047 -0.253 -2.426
H -1.434 3.231 0.914

Rotational constants (GHz): 0.696, 0.230, 0.200

NN[C@H](O)c1nnnc2cccnc12, C7H8N6O:

22
NN[C@H](O)c1nnnc2cccnc12 C7H8N6O
H 0.405 -0.357 1.995
H -2.401 -0.660 1.310
C 2.166 -0.413 -2.643
N -1.509 -1.020 1.627
O -0.870 1.044 2.676
H 1.133 1.028 -3.874
H 2.967 -1.742 -1.134
C 2.214 -0.995 -1.351
H -1.519 1.634 2.272
C -0.558 0.062 1.714
C 1.223 0.540 -2.915
N -1.445 2.161 -1.169
N 1.399 -0.690 -0.365
H -1.613 -1.007 3.631
C 0.458 0.247 -0.641
H 2.878 -0.728 -3.391
C -0.481 0.664 0.332
N -0.631 1.832 -2.105
C 0.334 0.885 -1.876
N -1.376 1.582 0.067
H -1.038 -2.395 2.966
N -1.736 -1.671 2.872

Rotational constants (GHz): 1.238, 0.531, 0.407

NN[C@H](O)n1ccnc1, C4H8N4O:

17
NN[C@H](O)n1ccnc1 C4H8N4O
H 0.099 -0.939 -2.927
N -0.266 0.543 -1.603
C 0.819 -0.326 1.736
H 0.938 1.767 -0.477
N -0.304 -0.830 -2.007
C -1.212 -0.146 2.363
C -1.172 0.348 1.090
H -0.017 1.140 -2.379
H 1.875 -0.519 1.686
N 0.036 -0.568 2.761
H -1.271 -1.115 -2.050
N 0.138 0.217 0.686
C 0.715 0.704 -0.558
O 1.923 0.055 -0.791
H -2.065 -0.227 3.014
H 1.684 -0.861 -0.986
H -1.922 0.757 0.441

Rotational constants (GHz): 3.388, 1.246, 1.043